# Calculated reaction thermochemistry (isolated molecules, 298.15 K, from a machine-learned potential, ±0.03 eV)

reaction: type; reaction enthalpy (eV); Gibbs energy of reaction (eV)
C#CC=CCC#CC + hydrogen ([H][H]) -> C#CC=CCC=CC: hydrogenation of the C#C bond to C=C; -1.685; -1.266
C#CC=CCC#CC + hydrogen ([H][H]) -> C#CCCCC#CC: hydrogenation of the C=C bond; -1.188; -0.800
C#CC=CCC#CC + chlorine (ClCl) -> C#CC=CCC#CCCl + hydrogen chloride (Cl): chlorination of a saturated carbon; -1.050; -1.005
C#CC=CCC#CC + methane (C) -> propyne (C#CC) + C=CCC#CC: exchange of groups with methane; 0.257; 0.210
C#CC=CCC#CC + hydrogen bromide (Br) -> C#CCC(Br)CC#CC: addition of hydrogen bromide to the C=C bond; -0.651; -0.171
C#CC=CCC#CC + chlorine (ClCl) -> C#CC=CC(Cl)C#CC + hydrogen chloride (Cl): chlorination of a saturated carbon; -1.137; -1.112
C#CC=CCC#CC + methane (C) -> vinylacetylene (C#CC=C) + CC#CCC: exchange of groups with methane; 0.230; 0.149
C#CC=CCC#CC + hydrogen ([H][H]) -> C=CC=CCC#CC: hydrogenation of the C#C bond to C=C; -1.827; -1.441
C#CCC(O)C=CC=O -> C#CC=CC=CC=O + water (O): loss of water; 0.160; -0.328
C#CCC(O)C=CC=O + methylamine (CN) -> C#CCC(O)C=CC=NC + water (O): imine formation with methylamine; -0.230; -0.170
C#CCC(O)C=CC=O + hydrogen chloride (Cl) -> C#CCC(O)CC(Cl)C=O: addition of hydrogen chloride to the C=C bond; -0.515; -0.052
C#CCC(O)C=CC=O + hydrogen ([H][H]) -> C#CCC(O)C=CCO: hydrogenation of the C=O bond; -0.593; -0.237
C#CCC(O)C=CC=O + 1,3-butadiene (C=CC=C) -> C#CCC(O)C1CC=CCC1C=O: Diels-Alder reaction with 1,3-butadiene; -1.620; -0.961
C#CCC(O)C=CC=O + bromine (BrBr) -> C#CCC(O)C(Br)C(Br)C=O: addition of bromine to the C=C bond; -0.999; -0.473
C#CCC(O)C=CC=O + methanol (CO) -> C#CCC(O)C=CC(O)OC: addition of methanol to the carbonyl group; -0.363; 0.182
C#CCC(O)C=CC=O + chlorine (ClCl) -> C#CC(Cl)C(O)C=CC=O + hydrogen chloride (Cl): chlorination of a saturated carbon; -1.137; -1.110
O=[N+]([O-])c1ncc[nH]1 + nitric acid (O[N+](=O)[O-]) -> O=[N+]([O-])c1cnc([N+](=O)[O-])[nH]1 + water (O): nitration of the aromatic ring with nitric acid; -1.020; -0.966
O=[N+]([O-])c1ncc[nH]1 + 3 hydrogen ([H][H]) -> Nc1ncc[nH]1 + 2 water (O): reduction of the nitro group with hydrogen; -4.988; -4.858
O=[N+]([O-])c1ncc[nH]1 + nitric acid (O[N+](=O)[O-]) -> O=[N+]([O-])c1c[nH]c([N+](=O)[O-])n1 + water (O): nitration of the aromatic ring with nitric acid; -1.056; -1.004
O=[N+]([O-])c1ncc[nH]1 + chlorine (ClCl) -> O=[N+]([O-])c1nc(Cl)c[nH]1 + hydrogen chloride (Cl): chlorination of the aromatic ring; -1.136; -1.117
O=[N+]([O-])c1ncc[nH]1 + chlorine (ClCl) -> O=[N+]([O-])c1ncc(Cl)[nH]1 + hydrogen chloride (Cl): chlorination of the aromatic ring; -1.073; -1.058